Electron affinities of radicals (calculated, isolated molecules, 298.15 K, machine-learned potential, ±0.6 kcal/mol)

{"radical": "CN(CC1CC1)C(=O)[CH]c1ccccc1", "anion": "CN(CC1CC1)C(=O)[CH-]c1ccccc1", "electron_affinity_kcal_per_mol": 43.1}